Computed tautomeric equilibria (gas phase, 298.15 K, from a machine-learned potential, ±0.03 eV):

| tautomer A | tautomer B | ΔH (A to B) (eV) | ΔG (A to B) (eV) | B at equilibrium (%) |
| --- | --- | --- | --- | --- |
| Cc1cccc(C=CCC=O)c1 | Cc1cccc(C=CC=CO)c1 | 0.123 | 0.140 | <1 |
| N#CCC=Cc1cccc(S)c1 | N#CCC=CC1=CC=CC(=S)C1 | 0.935 | 0.952 | <1 |
| N#Cc1cccc(C=CCC(N)=O)c1 | N#Cc1cccc(C=CCC(=N)O)c1 | 0.482 | 0.502 | <1 |
| N#Cc1cccc(C=CCC(N)=O)c1 | N#Cc1cccc(C=CC=C(N)O)c1 | 0.710 | 0.720 | <1 |
| N#Cc1cccc(C=CC[N+](=O)[O-])c1 | N#Cc1cccc(C=CC=[N+]([O-])O)c1 | 0.208 | 0.215 | <1 |
| NC(=O)CC=Cc1cccc(-c2ccccc2)c1 | N=C(O)CC=Cc1cccc(-c2ccccc2)c1 | 0.493 | 0.518 | <1 |
| NC(=O)CC=Cc1cccc(-c2ccccc2)c1 | NC(O)=CC=Cc1cccc(-c2ccccc2)c1 | 0.772 | 0.784 | <1 |
| NC(=O)CC=Cc1cccc(C(=O)O)c1 | N=C(O)CC=Cc1cccc(C(=O)O)c1 | 0.485 | 0.504 | <1 |
| NC(=O)CC=Cc1cccc(C(=O)O)c1 | NC(O)=CC=Cc1cccc(C(=O)O)c1 | 0.745 | 0.756 | <1 |